**Computed bond dissociation enthalpies of C=CCc1ccnnc1 (isolated molecules, 298.15 K, ±0.02 eV)**

bond: radicals formed | bond dissociation enthalpy (eV)
C-C: [CH]=C + [CH2]c1ccnnc1 | 3.855
C-C: [CH2]C=C + [c]1ccnnc1 | 3.800
C-H: [CH]=CCc1ccnnc1 + [H] | 4.839
C-H: C=[C]Cc1ccnnc1 + [H] | 4.696
C-H: C=C[CH]c1ccnnc1 + [H] | 3.550
C-H: C=CCc1[c]cnnc1 + [H] | 4.837
C-H: C=CCc1c[c]nnc1 + [H] | 4.715
C-H: C=CCc1[c]nncc1 + [H] | 4.691